# Bond dissociation enthalpy by substituent, calculated (gas phase, 298.15 K, ±0.5 kcal/mol)

substituent    molecule              product                       bond dissociation enthalpy (kcal/mol)
aminomethyl    CSCNC(=O)OCCN         CSC[N]C(=O)OCCN + [H]         107.0
benzyl         CSCNC(=O)OCCc1ccccc1  CSC[N]C(=O)OCCc1ccccc1 + [H]  107.0
ethyl          CCCOC(=O)NCSC         CCCOC(=O)[N]CSC + [H]         107.6
amino          CSCNC(=O)OCN          CSC[N]C(=O)OCN + [H]          107.8
H              COC(=O)NCSC           COC(=O)[N]CSC + [H]           108.1
methyl         CCOC(=O)NCSC          CCOC(=O)[N]CSC + [H]          108.1
vinyl          C=CCOC(=O)NCSC        C=CCOC(=O)[N]CSC + [H]        108.3
carboxy        CSCNC(=O)OCC(=O)O     CSC[N]C(=O)OCC(=O)O + [H]     108.4
hydroxymethyl  CSCNC(=O)OCCO         CSC[N]C(=O)OCCO + [H]         108.4
chloro         CSCNC(=O)OCCl         CSC[N]C(=O)OCCl + [H]         108.5
ethynyl        C#CCOC(=O)NCSC        C#CCOC(=O)[N]CSC + [H]        108.5
acetamido      CSCNC(=O)OCNC(C)=O    CSC[N]C(=O)OCNC(C)=O + [H]    108.6